Computed positions (Å) and forces (eV/Å, ±0.009), distorted molecules. Atoms in the order of the SMILES, hydrogens last

CC(=O)OCOC(=O)Cc1ccc(N)cc1

Energy above the relaxed shape: 3.88 eV

C1: at (-0.28, -2.43, 1.24); force (0.93, -0.60, -0.22)
C2: at (0.14, -2.42, -0.24); force (-3.02, -2.81, 2.11)
O3: at (-0.61, -2.85, -1.14); force (3.07, 1.97, 1.86)
O4: at (1.47, -2.07, -0.26); force (-3.68, -0.98, 2.05)
C5: at (1.83, -1.98, -1.49); force (7.16, 1.04, -4.40)
O6: at (1.50, -0.66, -2.01); force (-1.48, -2.29, -0.06)
C7: at (2.08, 0.35, -1.39); force (0.86, 2.62, -3.18)
O8: at (3.18, 0.30, -0.93); force (0.78, -0.19, 1.70)
C9: at (1.39, 1.66, -1.76); force (-0.20, 0.20, 6.85)
C10: at (0.10, 1.61, -0.75); force (9.62, 4.88, 2.53)
C11: at (0.35, 2.12, 0.54); force (-2.40, 0.23, 2.50)
C12: at (-0.69, 1.95, 1.56); force (3.39, 2.48, -1.06)
C13: at (-1.89, 1.36, 1.26); force (1.05, -0.23, 3.51)
N14: at (-2.78, 1.06, 2.34); force (1.58, 0.29, -0.96)
C15: at (-1.89, 0.75, 0.08); force (-3.56, -2.88, -3.38)
C16: at (-0.90, 0.89, -0.89); force (-7.07, -5.59, -3.97)
H17: at (0.47, -2.87, 1.98); force (-0.74, 0.38, -1.44)
H18: at (-1.24, -2.91, 1.34); force (-0.26, -0.09, 0.02)
H19: at (-0.36, -1.41, 1.51); force (-0.30, 0.98, 0.43)
H20: at (1.53, -2.74, -2.23); force (-0.57, 0.62, 0.59)
H21: at (3.03, -2.05, -1.38); force (-2.43, 0.36, -0.92)
H22: at (0.76, 1.72, -2.52); force (-1.19, 0.08, -4.74)
H23: at (1.94, 2.58, -1.41); force (-0.41, -1.39, -1.12)
H24: at (1.26, 2.67, 0.84); force (-0.37, -0.34, -0.38)
H25: at (-0.52, 2.45, 2.54); force (-0.08, -0.51, -0.50)
H26: at (-2.83, 1.77, 3.04); force (0.17, 0.30, 0.04)
H27: at (-3.65, 0.96, 1.92); force (-2.32, -0.45, -0.39)
H28: at (-2.80, 0.09, -0.21); force (1.55, 1.08, 0.58)
H29: at (-1.03, 0.34, -1.91); force (-0.07, 0.83, 1.98)

N#CC[C@@H](COc1ccccc1)C(=O)O

Energy above the relaxed shape: 10.12 eV

N1: at (-0.84, -3.98, -1.32); force (-0.80, 4.88, 8.99)
C2: at (-0.90, -3.36, -0.17); force (1.33, -6.77, -11.33)
C3: at (-0.61, -2.68, 0.99); force (-15.70, -7.03, 4.66)
C4: at (0.39, -1.96, 1.17); force (18.96, 9.11, 1.05)
C5: at (0.74, -0.75, -0.01); force (3.46, -6.48, 0.97)
O6: at (-0.22, 0.04, 0.16); force (-4.94, 4.43, 2.06)
C7: at (-0.24, 1.19, -0.52); force (-4.01, 1.20, -2.25)
C8: at (0.37, 1.26, -1.76); force (7.14, -3.99, 2.27)
C9: at (0.47, 2.34, -2.53); force (-3.72, 5.01, -1.47)
C10: at (-0.55, 3.31, -2.35); force (0.26, -6.62, 5.14)
C11: at (-1.48, 3.06, -1.23); force (1.09, 6.83, -4.70)
C12: at (-1.39, 2.12, -0.37); force (2.57, -5.11, 2.78)
C13: at (0.73, -1.27, 2.50); force (-10.32, -4.20, 3.55)
O14: at (-0.20, -1.49, 3.51); force (5.43, 1.21, -4.73)
O15: at (1.68, -0.46, 2.63); force (1.61, -1.34, -12.64)
H16: at (-0.85, -3.33, 2.11); force (0.86, 1.12, -3.18)
H17: at (-1.64, -2.12, 1.15); force (1.72, -0.09, -0.16)
H18: at (1.50, -2.71, 1.16); force (-2.74, 1.81, -0.44)
H19: at (0.67, -1.31, -0.94); force (0.29, -0.05, -0.53)
H20: at (1.73, -0.29, 0.10); force (0.09, -0.45, 0.26)
H21: at (1.48, 0.64, -1.79); force (-3.48, 1.01, -0.25)
H22: at (1.08, 2.60, -3.35); force (1.26, -0.82, -0.69)
H23: at (-0.69, 4.09, -2.90); force (-0.56, 4.64, -3.27)
H24: at (-2.04, 4.01, -1.05); force (-0.58, -1.37, -0.01)
H25: at (-2.11, 1.96, 0.39); force (-0.28, 0.00, 0.88)
H26: at (1.73, -0.30, 3.43); force (1.05, 3.08, 13.05)